Isomers (computed, gas phase, 298.15 K):

C11H19NS (±0.2 kcal/mol):

isomer: enthalpy above the lowest of these (kcal/mol)
C1C[C@@H]2[C@@H]3CCNC[C@H]3CS[C@@H]2C1: 0.0
C1C[C@@H]2[C@@H]3CCNC[C@@H]3CS[C@@H]2C1: 5.7
C1C[C@@H]2[C@@H]3CCNC[C@H]3CS[C@H]2C1: 7.1
C1C[C@@H]2[C@@H]3CCNC[C@@H]3CS[C@H]2C1: 8.7

C11H20N2 (±0.2 kcal/mol):

C1CC[C@@H]2NC[C@@H]3NCC[C@@H]3[C@H]2C1: 0.0
C1CC[C@@H]2NC[C@@H]3NCC[C@@H]3[C@@H]2C1: 4.4
C1CC[C@@H]2NC[C@@H]3NCC[C@H]3[C@@H]2C1: 5.6
C1CC[C@@H]2NC[C@@H]3NCC[C@H]3[C@H]2C1: 11.2

C12H14N2O (±0.7 kcal/mol):

CC(=O)c1nc2ccc(C(C)C)cc2[nH]1: 0.0
Cc1ccc(CC(=O)NCCC#N)cc1: 6.5
Nc1ccc(C[C@@H](N)c2ccco2)cc1: 28.2
CN(C)c1coc(Cc2ccccc2)n1: 33.2
C#CCNC(=O)NCCc1ccccc1: 44.2
C=C/C=C(\C(=O)c1ccncc1)N(C)C: 57.1
C#C[C@@H](NC(=O)c1ccccc1)N(C)C: 60.1
c1cc2oncc2nc1CCC1CCC1: 66.0

C6H11BrO2 (±0.4 kcal/mol):

CC(=O)OC[C@@H](C)CBr: 0.0
OC[C@@H]1CCO[C@H](Br)C1: 18.9

C6H8N2S (±0.4 kcal/mol):

CSc1cccnc1N: 0.0
CSc1ncc(C)cn1: 6.9

C10H10N2O (±0.2 kcal/mol):

C=C/C=C(\N)C(=O)c1ccncc1: 0.0
C=C/C=C(/N)C(=O)c1ccncc1: 3.2

C10H9F4N5S (±0.3 kcal/mol):

N#Cn1ccc(N[C@@]23N[C@@H]2CC[C@](F)(C(F)(F)F)S3)n1: 0.0
N#Cn1ccc(N[C@@]23N[C@@H]2CC[C@@](F)(C(F)(F)F)S3)n1: 1.4
N#Cn1ccc(N[C@@]23N[C@H]2CC[C@@](F)(C(F)(F)F)S3)n1: 32.9
N#Cn1ccc(N[C@@]23N[C@H]2CC[C@](F)(C(F)(F)F)S3)n1: 33.7

C12H23NOS (±0.2 kcal/mol):

CN([C@@H]1CCCOCC1)[C@H]1CCCSC1: 0.0
CN([C@@H]1CCCOCC1)[C@@H]1CCCSC1: 0.3